Geometry of CC(=O)N[C@H]1C[C@H](OC(F)(F)F)[C@H]1NC(=O)c1ccccc1, C14H15F3N2O3, calculated (isolated molecules, Å, at the energy minimum)

37
CC(=O)N[C@H]1C[C@H](OC(F)(F)F)[C@H]1NC(=O)c1ccccc1
C -1.2161 3.1194 -3.3889
H 1.1247 1.9307 -1.2563
C 0.7654 -2.4993 2.1285
H 0.9307 3.0780 -3.4144
C 0.2280 -0.4150 1.8065
C 3.0707 0.1324 3.2484
O 2.2010 -0.8829 3.2983
H 1.1593 -3.3016 1.5143
N -0.9417 -2.0845 0.2619
H -0.9462 -1.1974 -2.5952
C 0.1425 2.1438 -1.6547
C -0.9731 1.0623 0.3584
F 4.1030 -0.1137 2.4325
H 2.2399 -1.1295 1.2351
C -0.5059 -1.7858 1.6037
O -1.9640 0.9524 1.0665
O 1.0686 -1.8607 -0.7484
C -2.2603 2.1241 -1.4607
H -3.3388 3.0311 -3.0750
C 0.0362 2.8041 -2.8736
C -2.3647 2.7807 -2.6795
H 0.6431 -2.8353 3.1557
N 0.2214 0.5086 0.7116
H -1.8206 -2.6461 -2.0720
F 3.5460 0.3369 4.4637
H 0.8767 0.3072 -0.0272
C -1.0073 1.7951 -0.9449
H -1.9332 -2.1045 0.1048
H -0.1363 0.0735 2.7071
C -0.1406 -2.0408 -0.8303
H -1.3761 -1.8948 2.2421
C 1.5377 -1.1765 2.0620
H -0.2104 -2.7833 -2.8172
H -3.1362 1.8597 -0.8861
C -0.8368 -2.1902 -2.1577
H -1.2960 3.6340 -4.3360
F 2.5092 1.2681 2.8167

Rotational constants (GHz): 0.437, 0.176, 0.150